Reaction energies (calculated, isolated molecules, 298.15 K, from a machine-learned potential, ±2 kJ/mol)

{"reaction": "C=CC=CC=COC + methane (C) = C=CC=CC + methyl vinyl ether (C=COC)", "heat_of_reaction_kj_per_mol": 34.7, "delta_g_kj_per_mol": 26.3}
{"reaction": "C=CC=CC=CS + hydrogen chloride (Cl) = SC=CC=CCCCl", "heat_of_reaction_kj_per_mol": -40.9, "delta_g_kj_per_mol": -0.5}
{"reaction": "C=CC=CC=CSC + bromine (BrBr) = CSC=CC=CC(Br)CBr", "heat_of_reaction_kj_per_mol": -103.5, "delta_g_kj_per_mol": -56.8}
{"reaction": "C=CC=CC=O + methylamine (CN) = C=CC=CC=NC + water (O)", "heat_of_reaction_kj_per_mol": -24.1, "delta_g_kj_per_mol": -18.7}
{"reaction": "C=CC=CCF + hydrogen ([H][H]) = CCC=CCF", "heat_of_reaction_kj_per_mol": -110.8, "delta_g_kj_per_mol": -74.7}
{"reaction": "C=CC=CCOC + chlorine (ClCl) = C=CC=CCOCCl + hydrogen chloride (Cl)", "heat_of_reaction_kj_per_mol": -134.6, "delta_g_kj_per_mol": -131.7}
{"reaction": "C=CC=CCl + 1,3-butadiene (C=CC=C) = C=CC1CC=CCC1Cl", "heat_of_reaction_kj_per_mol": -158.1, "delta_g_kj_per_mol": -96.6}
{"reaction": "C=CC=CO + methane (C) = propene (C=CC) + vinyl alcohol (C=CO)", "heat_of_reaction_kj_per_mol": 31.3, "delta_g_kj_per_mol": 23.3}
{"reaction": "C=CC=CS(C)(=O)=O + water (O) = CS(=O)(=O)C=CCCO", "heat_of_reaction_kj_per_mol": -23.5, "delta_g_kj_per_mol": 22.9}
{"reaction": "C=CCC=CC=CC=O + water (O) = C=CCC(O)CC=CC=O", "heat_of_reaction_kj_per_mol": -28.4, "delta_g_kj_per_mol": 19.4}
{"reaction": "CC#CC=CC=CN + water (O) = CC#CC(O)CC=CN", "heat_of_reaction_kj_per_mol": -3.9, "delta_g_kj_per_mol": 44.2}
{"reaction": "CC(=O)C=CC=CC=O + hydrogen bromide (Br) = CC(=O)C(Br)CC=CC=O", "heat_of_reaction_kj_per_mol": -42.0, "delta_g_kj_per_mol": 2.2}